Electron affinities of radicals, computed (isolated molecules, 298.15 K, from a machine-learned potential, ±2 kJ/mol)

radical	anion	electron affinity (kJ/mol)
[O]c1cc2cccc(C=O)c2[nH]1	O=Cc1cccc2cc([O-])[nH]c12	233.2
[O]Cc1cc2cccc(C=O)c2[nH]1	O=Cc1cccc2cc(C[O-])[nH]c12	251.0
O=Cc1cccc2c1[N]C(C1CC1)=C2	O=Cc1cccc2cc(C3CC3)[n-]c12	267.8
O=Cc1cccc2c1[N]C(O)=C2	O=Cc1cccc2cc(O)[n-]c12	271.6
O=Cc1cccc2c1[N]C=C2	O=Cc1cccc2cc[n-]c12	279.4
O=Cc1cccc2c1[N]C(Cc1ccccc1)=C2	O=Cc1cccc2cc(Cc3ccccc3)[n-]c12	283.8
O=Cc1cccc2c1[N]C(CO)=C2	O=Cc1cccc2cc(CO)[n-]c12	297.7
O=Cc1cccc2c1[N]C(F)=C2	O=Cc1cccc2cc(F)[n-]c12	298.3
O=Cc1cccc2c1[N]C(Cl)=C2	O=Cc1cccc2cc(Cl)[n-]c12	307.7
O=Cc1cccc2c1[N]C(Br)=C2	O=Cc1cccc2cc(Br)[n-]c12	311.0
O=[N+]([O-])C1=Cc2cccc(-c3ccccc3)c2[N]1	O=[N+]([O-])c1cc2cccc(-c3ccccc3)c2[n-]1	327.7
O=Cc1cccc2c1[N]C(C(F)(F)F)=C2	O=Cc1cccc2cc(C(F)(F)F)[n-]c12	328.5
O=Cc1cccc2c1[N]C(C(=O)O)=C2	O=Cc1cccc2cc(C(=O)O)[n-]c12	340.3
O=Cc1cccc2c1[N]C([N+](=O)[O-])=C2	O=Cc1cccc2cc([N+](=O)[O-])[n-]c12	357.0
[O]C(=O)c1cc2cccc(C=O)c2[nH]1	O=Cc1cccc2cc(C(=O)[O-])[nH]c12	387.9